Calculated forces (eV/Å, ±0.009) and positions (Å), a distorted molecule. Atoms in the order of the SMILES, hydrogens last

CONC(=O)NSC

Energy above the relaxed shape: 0.153 eV

C1: force (-0.005, -0.021, -0.023); at (0.778, 2.631, 1.048)
O2: force (-0.007, 0.007, 0.024); at (0.897, 1.644, 0.026)
N3: force (-0.016, -0.006, 0.000); at (1.392, 0.459, 0.608)
C4: force (0.003, 0.003, -0.015); at (0.563, -0.665, 0.454)
O5: force (-0.004, 0.005, -0.003); at (1.014, -1.776, 0.608)
N6: force (0.012, -0.015, -0.003); at (-0.745, -0.363, 0.186)
S7: force (-0.028, 0.025, 0.027); at (-1.922, -1.559, 0.042)
C8: force (-3.327, 1.453, -0.359); at (-1.452, -2.337, -1.510)
H9: force (0.014, 0.005, 0.012); at (1.754, 2.862, 1.470)
H10: force (0.001, 0.004, -0.003); at (0.365, 3.509, 0.560)
H11: force (-0.004, 0.005, -0.001); at (0.110, 2.285, 1.836)
H12: force (0.010, 0.001, 0.000); at (2.316, 0.269, 0.245)
H13: force (-0.007, 0.002, -0.003); at (-0.934, 0.567, -0.149)
H14: force (3.479, -1.501, 0.349); at (-0.538, -2.733, -1.425)
H15: force (-0.053, 0.029, -0.011); at (-2.178, -3.131, -1.676)
H16: force (-0.068, 0.004, 0.006); at (-1.498, -1.627, -2.331)